## Conformers (calculated, gas phase, atoms numbered as in the SMILES, hydrogens last, machine-learned potential, ±0.004 eV)

### [SiH3]CO/C=C\Cl

conformer,shape,ΔE (eV)
1,Si1-C2-O3-C4 -175°; C2-O3-C4-C5 -173°,0.000
2,Si1-C2-O3-C4 81°; C2-O3-C4-C5 -169°,0.037
3,Si1-C2-O3-C4 -76°; C2-O3-C4-C5 -10°,0.109

13
[SiH3]CO/C=C\Cl conformer 1, 0.000 eV
Si 2.30 -0.44 -0.33
C 0.68 0.51 -0.47
O -0.33 -0.22 0.24
C -1.57 0.30 0.13
C -2.61 -0.17 0.82
Cl -2.47 -1.46 1.95
H 3.33 0.34 -1.03
H 2.15 -1.76 -0.97
H 2.66 -0.60 1.09
H 0.39 0.62 -1.52
H 0.78 1.52 -0.05
H -1.71 1.12 -0.56
H -3.60 0.25 0.70

13
[SiH3]CO/C=C\Cl conformer 2, 0.037 eV
Si 0.47 -1.39 -1.39
C -0.21 0.37 -1.22
O -0.84 0.57 0.06
C 0.01 0.82 1.07
C -0.36 0.84 2.35
Cl -1.97 0.48 2.84
H 1.09 -1.52 -2.73
H -0.62 -2.36 -1.24
H 1.49 -1.62 -0.36
H -0.99 0.55 -1.96
H 0.56 1.12 -1.38
H 1.04 1.05 0.81
H 0.33 1.08 3.14

13
[SiH3]CO/C=C\Cl conformer 3, 0.109 eV
Si 0.64 -0.34 -1.67
C 1.01 -0.66 0.16
O -0.16 -1.07 0.88
C -1.10 -0.18 1.22
C -1.18 1.16 1.18
Cl -0.01 2.31 0.64
H -0.52 0.54 -1.84
H 0.36 -1.64 -2.32
H 1.84 0.27 -2.28
H 1.69 -1.50 0.24
H 1.48 0.19 0.64
H -1.97 -0.69 1.62
H -2.09 1.61 1.54

### C=C[C@H](CF)C[C@H]([SiH3])C=C

conformer,shape,ΔE (eV)
1,C1-C2-C3-C4 -122°; C2-C3-C4-F5 -67°; C2-C3-C6-C7 179°; C3-C6-C7-Si8 178°; C6-C7-C9-C10 -132°,0.000
2,C1-C2-C3-C4 -117°; C2-C3-C4-F5 -62°; C2-C3-C6-C7 -60°; C3-C6-C7-Si8 -65°; C6-C7-C9-C10 14°,0.023
3,C1-C2-C3-C4 -118°; C2-C3-C4-F5 64°; C2-C3-C6-C7 -59°; C3-C6-C7-Si8 -63°; C6-C7-C9-C10 -129°,0.049
4,C1-C2-C3-C4 -123°; C2-C3-C4-F5 -177°; C2-C3-C6-C7 50°; C3-C6-C7-Si8 -173°; C6-C7-C9-C10 -140°,0.064
5,C1-C2-C3-C4 116°; C2-C3-C4-F5 164°; C2-C3-C6-C7 -169°; C3-C6-C7-Si8 -175°; C6-C7-C9-C10 -127°,0.065

### C=C[C@H](CF)C[C@@H]([SiH3])C=C

conformer,shape,ΔE (eV)
1,C1-C2-C3-C4 -122°; C2-C3-C4-F5 -63°; C2-C3-C6-C7 -65°; C3-C6-C7-Si8 175°; C6-C7-C9-C10 130°,0.000
2,C1-C2-C3-C4 -122°; C2-C3-C4-F5 62°; C2-C3-C6-C7 -64°; C3-C6-C7-Si8 171°; C6-C7-C9-C10 -21°,0.048
3,C1-C2-C3-C4 -120°; C2-C3-C4-F5 -68°; C2-C3-C6-C7 178°; C3-C6-C7-Si8 59°; C6-C7-C9-C10 -13°,0.077
4,C1-C2-C3-C4 11°; C2-C3-C4-F5 173°; C2-C3-C6-C7 -65°; C3-C6-C7-Si8 174°; C6-C7-C9-C10 -21°,0.083
5,C1-C2-C3-C4 -121°; C2-C3-C4-F5 -67°; C2-C3-C6-C7 -173°; C3-C6-C7-Si8 164°; C6-C7-C9-C10 146°,0.085

### OCCCOCOCc1cccs1

conformer,shape,ΔE (eV)
1,H14-O1-C2-C3 43°; O1-C2-C3-C4 -64°; C2-C3-C4-O5 66°; C3-C4-O5-C6 89°; C4-O5-C6-O7 -172°; hydrogen bond O1-H···O5 2.00 Å,0.000
2,H14-O1-C2-C3 48°; O1-C2-C3-C4 -73°; C2-C3-C4-O5 62°; C3-C4-O5-C6 179°; C4-O5-C6-O7 71°; hydrogen bond O1-H···O5 2.02 Å,0.018
3,H14-O1-C2-C3 66°; O1-C2-C3-C4 62°; C2-C3-C4-O5 -179°; C3-C4-O5-C6 173°; C4-O5-C6-O7 66°,0.037
4,H14-O1-C2-C3 -180°; O1-C2-C3-C4 65°; C2-C3-C4-O5 180°; C3-C4-O5-C6 94°; C4-O5-C6-O7 72°,0.043
5,H14-O1-C2-C3 -48°; O1-C2-C3-C4 74°; C2-C3-C4-O5 -59°; C3-C4-O5-C6 -179°; C4-O5-C6-O7 -67°; hydrogen bond O1-H···O5 2.01 Å,0.067

### CCc1cccc(S(=O)(=O)NCC(C)=O)c1

conformer,shape,ΔE (eV)
1,C1-C2-C3-C4 90°; C6-C7-S8-O9 11°; C7-S8-N11-C12 55°; S8-N11-C12-C13 -101°; N11-C12-C13-C14 167°,0.000
2,C1-C2-C3-C4 -87°; C6-C7-S8-O9 -10°; C7-S8-N11-C12 -54°; S8-N11-C12-C13 101°; N11-C12-C13-C14 -165°,0.000
3,C1-C2-C3-C4 -93°; C6-C7-S8-O9 147°; C7-S8-N11-C12 56°; S8-N11-C12-C13 -102°; N11-C12-C13-C14 168°,0.018
4,C1-C2-C3-C4 -88°; C6-C7-S8-O9 30°; C7-S8-N11-C12 -58°; S8-N11-C12-C13 98°; N11-C12-C13-C14 -166°,0.023
5,C1-C2-C3-C4 -99°; C6-C7-S8-O9 -34°; C7-S8-N11-C12 63°; S8-N11-C12-C13 -150°; N11-C12-C13-C14 -170°,0.041

### CCCNC(=O)NCC(C)=O

conformer,shape,ΔE (eV)
1,C1-C2-C3-N4 178°; C2-C3-N4-C5 -79°; C3-N4-C5-O6 -8°; N4-C5-N7-C8 167°; C5-N7-C8-C9 -77°,0.000
2,C1-C2-C3-N4 -179°; C2-C3-N4-C5 -165°; C3-N4-C5-O6 13°; N4-C5-N7-C8 -169°; C5-N7-C8-C9 159°,0.003
3,C1-C2-C3-N4 179°; C2-C3-N4-C5 -81°; C3-N4-C5-O6 -7°; N4-C5-N7-C8 -166°; C5-N7-C8-C9 82°,0.013
4,C1-C2-C3-N4 -61°; C2-C3-N4-C5 -76°; C3-N4-C5-O6 172°; N4-C5-N7-C8 171°; C5-N7-C8-C9 -152°,0.023
5,C1-C2-C3-N4 63°; C2-C3-N4-C5 -104°; C3-N4-C5-O6 -172°; N4-C5-N7-C8 170°; C5-N7-C8-C9 -155°,0.027